Distorted molecules: calculated positions (bohr) and forces (hartree/bohr, ±0.00018); atoms in the order of the SMILES, hydrogens last

## Nc1ccc(/C=C\OCCF)cc1

Energy above the relaxed shape: 0.1114 hartree

atom x y z Fx Fy Fz
N1 0.350 8.242 2.833 -0.0497 0.0971 0.0500
C2 0.840 5.825 2.305 -0.0530 -0.0311 -0.0367
C3 -0.796 4.548 0.639 -0.0086 -0.0177 -0.0330
C4 -0.275 1.947 -0.017 -0.0954 0.0951 -0.0423
C5 1.709 0.815 0.882 0.0685 -0.0781 0.0419
C6 2.352 -1.850 0.463 -0.0139 -0.0554 -0.0450
C7 1.196 -3.607 -1.182 -0.0119 0.1926 0.0665
O8 -0.864 -2.871 -2.503 -0.0030 -0.0445 -0.0327
C9 -1.686 -4.948 -4.118 -0.1091 0.0532 0.0284
C10 -3.598 -6.676 -2.736 0.1041 0.1222 0.1672
F11 -2.072 -8.205 -0.873 -0.0274 0.0181 -0.0352
C12 3.181 2.014 2.680 0.0232 0.0455 0.0198
C13 2.807 4.553 3.343 0.0097 -0.0226 0.0042
H14 -1.607 8.900 2.604 0.0562 -0.0249 0.0015
H15 0.904 8.890 4.661 -0.0063 -0.0160 -0.0385
H16 -2.394 5.553 -0.507 0.0313 -0.0173 0.0307
H17 -1.617 1.198 -1.397 0.0114 -0.0061 0.0081
H18 4.001 -2.723 1.368 -0.0065 0.0120 0.0011
H19 1.803 -5.280 -1.299 0.0435 -0.1328 -0.0126
H20 -0.406 -6.002 -5.062 0.0562 -0.0282 -0.0212
H21 -2.934 -4.030 -5.585 0.0159 -0.0050 0.0108
H22 -4.960 -5.542 -1.352 0.0306 -0.0209 -0.0366
H23 -4.496 -7.764 -3.773 -0.0817 -0.1100 -0.1001
H24 4.811 1.182 3.549 0.0020 -0.0132 -0.0009
H25 3.834 5.704 4.677 0.0138 -0.0123 0.0047

Bond to hydrogen, length, relaxed length, force on H away from its neighbour:
N1–H14 2.077 1.903 -0.0610
N1–H15 2.017 1.901 -0.0418
C3–H16 2.208 2.045 -0.0465
C4–H17 2.066 2.036 -0.0106
C6–H18 2.074 2.044 -0.0097
C7–H19 1.784 2.044 0.1402
C9–H20 1.908 2.065 0.0638
C9–H21 2.134 2.059 -0.0189
C10–H22 2.249 2.057 -0.0516
C10–H23 1.751 2.062 0.1695
C12–H24 2.026 2.046 0.0066
C13–H25 2.039 2.047 0.0031

## C=C[C@@H]1CCC=C[C@H]1c1ccc(OC)cc1

Energy above the relaxed shape: 0.0614 hartree

atom x y z Fx Fy Fz
C1 0.076 -5.417 -1.703 0.0583 -0.0206 -0.0185
C2 -1.753 -4.387 -0.420 -0.0406 0.0138 0.0037
C3 -1.443 -2.828 1.931 -0.0182 -0.0399 -0.0029
C4 -3.089 -3.921 4.034 0.0607 -0.0255 0.0235
C5 -2.419 -2.600 6.566 -0.0529 -0.0141 -0.0058
C6 -2.508 0.207 6.218 0.0080 -0.0563 -0.0379
C7 -2.423 1.327 4.000 0.0120 -0.0280 -0.0294
C8 -2.107 -0.186 1.505 -0.0012 0.0591 -0.0177
C9 -0.274 1.157 -0.386 0.0177 0.0053 0.0729
C10 -0.919 1.952 -2.773 0.0311 -0.0155 0.0502
C11 0.825 3.031 -4.283 0.0153 -0.0081 -0.0129
C12 3.218 3.266 -3.327 0.0448 0.0557 -0.0447
O13 5.071 4.526 -4.827 -0.0017 -0.0170 0.0275
C14 4.503 5.188 -7.324 0.0488 -0.0013 0.0103
C15 3.980 2.851 -0.859 0.0027 -0.0052 0.0053
C16 2.150 1.809 0.707 -0.0051 -0.0061 -0.0394
H17 -0.133 -6.551 -3.419 -0.0070 0.0059 0.0070
H18 2.118 -5.243 -1.125 -0.0245 0.0011 -0.0023
H19 -3.719 -4.598 -1.153 0.0143 0.0021 0.0082
H20 0.434 -3.067 2.539 0.0306 0.0026 0.0076
H21 -2.511 -5.964 4.202 -0.0137 0.0167 -0.0016
H22 -4.995 -3.767 3.567 -0.0345 0.0024 -0.0045
H23 -0.663 -3.267 7.341 0.0105 -0.0010 0.0007
H24 -3.945 -3.195 7.980 0.0209 0.0096 -0.0143
H25 -2.605 1.126 7.848 -0.0034 0.0499 0.0649
H26 -2.274 3.300 3.945 -0.0042 0.0266 -0.0066
H27 -3.888 -0.204 0.500 -0.0132 0.0026 -0.0002
H28 -2.675 1.569 -3.351 -0.0662 -0.0129 -0.0263
H29 0.371 3.239 -6.234 0.0022 0.0116 -0.0086
H30 6.223 6.076 -8.126 -0.0069 -0.0117 0.0057
H31 3.976 3.594 -8.362 -0.0071 -0.0253 -0.0218
H32 3.142 6.559 -7.444 -0.0422 0.0340 0.0003
H33 5.965 3.276 -0.265 -0.0243 -0.0033 -0.0069
H34 2.796 1.404 2.571 -0.0110 -0.0071 0.0145

Bond to hydrogen, length, relaxed length, force on H away from its neighbour:
C1–H17 2.067 2.042 -0.0083
C1–H18 2.129 2.046 -0.0240
C2–H19 2.109 2.055 -0.0164
C3–H20 1.987 2.071 0.0309
C4–H21 2.130 2.061 -0.0199
C4–H22 1.968 2.068 0.0347
C5–H23 2.032 2.069 0.0097
C5–H24 2.164 2.064 -0.0267
C6–H25 1.874 2.048 0.0811
C7–H26 1.979 2.049 0.0264
C8–H27 2.045 2.073 0.0116
C10–H28 1.888 2.047 0.0722
C11–H29 2.014 2.039 0.0090
C14–H30 2.095 2.051 -0.0128
C14–H31 1.974 2.063 0.0338
C14–H32 1.936 2.064 0.0537
C15–H33 2.115 2.042 -0.0254
C16–H34 2.014 2.046 0.0113

## CC(=O)C/C(O)=N\O

Energy above the relaxed shape: 0.3725 hartree

atom x y z Fx Fy Fz
C1 -3.052 0.661 1.263 -0.0151 -0.0011 -0.0176
C2 -2.308 -0.077 -1.409 -0.0002 0.0508 0.0638
O3 -3.826 0.038 -3.051 -0.0267 -0.0159 -0.0382
C4 0.380 -0.016 -2.113 0.0834 0.0261 0.0027
C5 2.802 -0.876 -0.149 -0.2828 -0.4630 -0.6025
O6 2.082 -3.435 0.273 -0.3621 0.3737 -0.4584
N7 3.136 0.172 1.402 0.1888 0.3794 0.6121
O8 2.959 2.641 1.255 0.0430 0.0798 0.0376
H9 -2.015 2.306 1.782 0.0159 0.0115 0.0035
H10 -2.531 -0.831 2.494 -0.0012 -0.0128 0.0187
H11 -5.042 1.262 1.343 0.0061 -0.0145 0.0000
H12 0.981 1.911 -2.744 -0.0168 -0.0128 0.0057
H13 0.328 -1.134 -3.690 0.0159 -0.0303 -0.0432
H14 2.796 -4.195 1.094 0.3846 -0.3856 0.4357
H15 4.368 3.024 2.463 -0.0328 0.0145 -0.0201

Bond to hydrogen, length, relaxed length, force on H away from its neighbour:
C1–H9 2.013 2.060 0.0185
C1–H10 2.003 2.063 0.0207
C1–H11 2.080 2.050 -0.0100
C4–H12 2.115 2.058 -0.0181
C4–H13 1.934 2.054 0.0523
O6–H14 1.327 1.824 0.6972
O8–H15 1.895 1.814 -0.0343

## O=[N+]([O-])OCCc1ccc(C(F)(F)F)cc1

Energy above the relaxed shape: 0.3206 hartree

atom x y z Fx Fy Fz
O1 -4.834 0.401 -6.828 -0.0118 -0.1233 0.0633
N2 -4.317 2.451 -6.696 -0.0005 0.2238 -0.1591
O3 -4.533 3.901 -8.808 0.0119 -0.0423 0.0673
O4 -3.592 4.476 -4.838 0.0062 -0.0819 0.0484
C5 -2.593 2.908 -2.541 -0.1726 0.0595 0.0151
C6 -0.344 1.987 -3.053 0.2400 -0.1224 -0.0331
C7 0.742 0.465 -0.734 -0.0020 -0.0420 0.0402
C8 0.321 -2.177 -0.199 -0.0676 0.0189 -0.0877
C9 0.828 -3.291 2.157 -0.1595 -0.1819 -0.2633
C10 1.770 -2.108 3.795 0.1584 0.0833 0.2544
C11 2.683 -3.747 6.138 -0.0252 -0.0266 0.0837
F12 4.849 -3.099 7.224 0.0130 0.0011 -0.0328
F13 2.763 -6.591 6.140 -0.0057 0.0800 -0.0258
F14 1.078 -3.302 8.200 -0.0038 -0.0069 -0.0345
C15 2.534 0.428 3.645 -0.0013 -0.0214 -0.0357
C16 2.140 1.552 1.337 -0.0117 0.0963 -0.0115
H17 -4.023 1.337 -2.152 0.0127 0.0263 -0.0032
H18 -2.597 4.322 -0.968 -0.0021 -0.0129 -0.0131
H19 1.250 3.410 -3.233 -0.0244 -0.0103 -0.0123
H20 0.270 0.067 -4.703 -0.0364 0.0678 0.0367
H21 -1.185 -3.541 -1.926 0.0537 0.0454 0.0562
H22 -0.019 -5.273 1.947 0.0275 0.0244 0.0285
H23 3.712 1.215 5.009 0.0110 0.0154 0.0226
H24 2.609 3.899 1.292 -0.0099 -0.0702 -0.0044

Bond to hydrogen, length, relaxed length, force on H away from its neighbour:
C5–H17 2.160 2.055 -0.0281
C5–H18 2.115 2.055 -0.0184
C6–H19 2.144 2.058 -0.0239
C6–H20 2.605 2.058 -0.0818
C8–H21 2.667 2.045 -0.0899
C9–H22 2.166 2.040 -0.0359
C15–H23 1.967 2.042 0.0284
C16–H24 2.394 2.045 -0.0707